Reaction enthalpies from bond strengths (calculated, gas phase, 298.15 K, bond dissociation enthalpies in kJ/mol, ±2 kJ/mol)

C=Cc1cc(OC(C)=O)[nH]n1 + Br → CC(=O)OBr + C=Cc1cc[nH]n1
Broken: O-C in C=Cc1cc(OC(C)=O)[nH]n1 441, Br-H in Br 365
Formed: O-Br in CC(=O)OBr 178, C-H in C=Cc1cc[nH]n1 499
ΔH = 806 - 677 = 129 kJ/mol

C=Cc1cc(S(C)(=O)=O)[nH]n1 + Br → CS(=O)(=O)c1cc(Br)n[nH]1 + C=C
Broken: C-C in C=Cc1cc(S(C)(=O)=O)[nH]n1 514, Br-H in Br 365
Formed: C-Br in CS(=O)(=O)c1cc(Br)n[nH]1 354, C-H in C=C 462
ΔH = 879 - 816 = 63 kJ/mol